# Computed deprotonation enthalpies (gas phase, 298.15 K, ±0.5 kcal/mol)

## O=CCOC(=O)CC=O

ion formed: atom | deprotonation enthalpy (kcal/mol)
O=C[CH-]C(=O)OCC=O: C | 330.6
O=C[CH-]OC(=O)CC=O: C | 351.1

## CN(C)C1CCNN1C

CN(C)C1CC[N-]N1C: N | 385.6

## N#CCNCO

N#CCNC[O-]: O | 359.1
N#C[CH-]NCO: C | 365.8
N#CC[N-]CO: N | 366.0